Electron affinities of radicals (calculated, isolated molecules, 298.15 K, machine-learned potential, ±3 kJ/mol):

radical	anion	electron affinity (kJ/mol)
CC(COc1ccccc1)OC(=O)[CH]CCO	CC(COc1ccccc1)OC(=O)[CH-]CCO	219
CC(COc1ccccc1)OC(=O)CCC[O]	CC(COc1ccccc1)OC(=O)CCC[O-]	211